Bond dissociation enthalpy by substituent (calculated, gas phase, 298.15 K, from a machine-learned potential, ±2 kJ/mol):

| substituent | molecule | product | bond dissociation enthalpy (kJ/mol) |
| --- | --- | --- | --- |
| cyclopropyl | O=C(CC1CC1)c1cccc(F)c1 | O=C(CC1CC1)c1c[c]cc(F)c1 + [H] | 473.1 |
| methoxy | COCC(=O)c1cccc(F)c1 | COCC(=O)c1c[c]cc(F)c1 + [H] | 473.4 |
| hydroxymethyl | O=C(CCO)c1cccc(F)c1 | O=C(CCO)c1c[c]cc(F)c1 + [H] | 473.9 |
| mercapto | O=C(CS)c1cccc(F)c1 | O=C(CS)c1c[c]cc(F)c1 + [H] | 474.1 |
| cyano | N#CCC(=O)c1cccc(F)c1 | N#CCC(=O)c1c[c]cc(F)c1 + [H] | 474.4 |
| formyl | O=CCC(=O)c1cccc(F)c1 | O=CCC(=O)c1c[c]cc(F)c1 + [H] | 474.7 |
| trifluoromethyl | O=C(CC(F)(F)F)c1cccc(F)c1 | O=C(CC(F)(F)F)c1c[c]cc(F)c1 + [H] | 474.8 |
| nitro | O=C(C[N+](=O)[O-])c1cccc(F)c1 | O=C(C[N+](=O)[O-])c1c[c]cc(F)c1 + [H] | 475.5 |